A relaxed molecule: computed positions (Å); atoms in the order of the SMILES, hydrogens last

**C=C[C@@H](OC(=O)CNC(C)=O)C(C)C**

Bonds of each atom but hydrogen, with their lengths:
C1: C2 1.331, H15 1.080, H16 1.082
C2: C1 1.331, C3 1.492, H17 1.084
C3: C2 1.492, O4 1.454, C12 1.530, H18 1.090
O4: C3 1.454, C5 1.332
C5: O4 1.332, O6 1.207, C7 1.506
O6: C5 1.207
C7: C5 1.506, N8 1.436, H19 1.091, H20 1.091
N8: C7 1.436, C9 1.355, H21 1.006
C9: N8 1.355, C10 1.508, O11 1.219
C10: C9 1.508, H22 1.089, H23 1.087, H24 1.087
O11: C9 1.219
C12: C3 1.530, C13 1.524, C14 1.524, H25 1.093
C13: C12 1.524, H26 1.089, H27 1.089, H28 1.091
C14: C12 1.524, H29 1.089, H30 1.089, H31 1.089

Angles: C1–C2–C3 123°, C2–C3–O4 106°, C2–C3–C12 115°, O4–C3–C12 109°, C3–O4–C5 116°, O4–C5–O6 125°, O4–C5–C7 111°, O6–C5–C7 124°, C5–C7–N8 109°, C7–N8–C9 121°, N8–C9–C10 116°, N8–C9–O11 122°, C10–C9–O11 123°, C3–C12–C13 113°, C3–C12–C14 110°, C13–C12–C14 111°

C3 [C@@H]: H18, O4, C12 clockwise seen from C2

atom x y z
C1 -0.325 -3.986 0.345
C2 -0.852 -2.773 0.499
C3 -0.026 -1.541 0.661
O4 -0.561 -0.580 -0.290
C5 0.290 0.338 -0.745
O6 1.455 0.417 -0.438
C7 -0.395 1.271 -1.708
N8 0.549 2.253 -2.161
C9 0.150 3.295 -2.930
C10 1.221 4.297 -3.280
O11 -1.007 3.414 -3.296
C12 -0.063 -0.929 2.063
C13 -1.483 -0.666 2.549
C14 0.700 -1.816 3.039
H15 -0.949 -4.863 0.260
H16 0.747 -4.130 0.307
H17 -1.928 -2.643 0.526
H18 1.010 -1.741 0.389
H19 -0.803 0.688 -2.535
H20 -1.246 1.740 -1.212
H21 1.494 2.166 -1.828
H22 1.050 5.202 -2.699
H23 1.127 4.552 -4.332
H24 2.224 3.930 -3.079
H25 0.466 0.024 1.984
H26 -1.462 -0.112 3.486
H27 -2.053 -0.086 1.824
H28 -2.012 -1.603 2.731
H29 0.733 -1.351 4.023
H30 0.217 -2.787 3.140
H31 1.725 -1.979 2.708